Bond dissociation enthalpy by substituent (calculated, isolated molecules, 298.15 K, from a machine-learned potential, ±0.6 kcal/mol):

| substituent | molecule | product | bond dissociation enthalpy (kcal/mol) |
| --- | --- | --- | --- |
| tert-butyl | CC(=O)Oc1ccc2ccc(C(C)(C)C)cc2n1 | CC(=O)Oc1ccc2c[c]c(C(C)(C)C)cc2n1 + [H] | 111.7 |
| carbamoyl | CC(=O)Oc1ccc2ccc(C(N)=O)cc2n1 | CC(=O)Oc1ccc2c[c]c(C(N)=O)cc2n1 + [H] | 112.3 |
| isopropyl | CC(=O)Oc1ccc2ccc(C(C)C)cc2n1 | CC(=O)Oc1ccc2c[c]c(C(C)C)cc2n1 + [H] | 112.3 |
| cyclopropyl | CC(=O)Oc1ccc2ccc(C3CC3)cc2n1 | CC(=O)Oc1ccc2c[c]c(C3CC3)cc2n1 + [H] | 112.4 |
| vinyl | C=Cc1ccc2ccc(OC(C)=O)nc2c1 | C=Cc1[c]cc2ccc(OC(C)=O)nc2c1 + [H] | 112.5 |
| ethyl | CCc1ccc2ccc(OC(C)=O)nc2c1 | CCc1[c]cc2ccc(OC(C)=O)nc2c1 + [H] | 112.9 |
| methyl | CC(=O)Oc1ccc2ccc(C)cc2n1 | CC(=O)Oc1ccc2c[c]c(C)cc2n1 + [H] | 112.9 |
| H | CC(=O)Oc1ccc2ccccc2n1 | CC(=O)Oc1ccc2c[c]ccc2n1 + [H] | 113.2 |
| amino | CC(=O)Oc1ccc2ccc(N)cc2n1 | CC(=O)Oc1ccc2c[c]c(N)cc2n1 + [H] | 113.5 |
| mercapto | CC(=O)Oc1ccc2ccc(S)cc2n1 | CC(=O)Oc1ccc2c[c]c(S)cc2n1 + [H] | 113.5 |
| acetyl | CC(=O)Oc1ccc2ccc(C(C)=O)cc2n1 | CC(=O)Oc1ccc2c[c]c(C(C)=O)cc2n1 + [H] | 113.6 |
| hydroxymethyl | CC(=O)Oc1ccc2ccc(CO)cc2n1 | CC(=O)Oc1ccc2c[c]c(CO)cc2n1 + [H] | 113.9 |
| ethynyl | C#Cc1ccc2ccc(OC(C)=O)nc2c1 | C#Cc1[c]cc2ccc(OC(C)=O)nc2c1 + [H] | 114.4 |
| hydroxy | CC(=O)Oc1ccc2ccc(O)cc2n1 | CC(=O)Oc1ccc2c[c]c(O)cc2n1 + [H] | 114.4 |
| bromo | CC(=O)Oc1ccc2ccc(Br)cc2n1 | CC(=O)Oc1ccc2c[c]c(Br)cc2n1 + [H] | 114.5 |
| methoxycarbonyl | COC(=O)c1ccc2ccc(OC(C)=O)nc2c1 | COC(=O)c1[c]cc2ccc(OC(C)=O)nc2c1 + [H] | 114.6 |
| methylsulfonyl | CC(=O)Oc1ccc2ccc(S(C)(=O)=O)cc2n1 | CC(=O)Oc1ccc2c[c]c(S(C)(=O)=O)cc2n1 + [H] | 114.9 |
| chloro | CC(=O)Oc1ccc2ccc(Cl)cc2n1 | CC(=O)Oc1ccc2c[c]c(Cl)cc2n1 + [H] | 114.9 |
| cyano | CC(=O)Oc1ccc2ccc(C#N)cc2n1 | CC(=O)Oc1ccc2c[c]c(C#N)cc2n1 + [H] | 115.1 |
| nitro | CC(=O)Oc1ccc2ccc([N+](=O)[O-])cc2n1 | CC(=O)Oc1ccc2c[c]c([N+](=O)[O-])cc2n1 + [H] | 116.0 |